Bonds broken and formed, computed (gas phase, 298.15 K, bond dissociation enthalpies in kcal/mol, ±0.5 kcal/mol)

C=Cc1cccc(OCS)c1 + [H][H] -> SCOc1ccccc1 + C=C
Broken: C-C in C=Cc1cccc(OCS)c1 116.0, H-H in [H][H] 104.1
Formed: C-H in SCOc1ccccc1 112.5, C-H in C=C 110.5
ΔH = 220.1 - 223.0 = -2.9 kcal/mol

COCC#CCC(C)C + ClCl -> COCC#CCl + CC(C)CCl
Broken: C-C in COCC#CCC(C)C 125.3, Cl-Cl in ClCl 57.8
Formed: C-Cl in COCC#CCl 109.4, C-Cl in CC(C)CCl 85.5
ΔH = 183.1 - 194.9 = -11.8 kcal/mol